# Computed conformers of CS(=O)(=O)[C@H]1CCC=C1C=O (isolated molecules, atoms numbered as in the SMILES, hydrogens last, machine-learned potential, ±0.4 kJ/mol)

conformer,shape,energy above the lowest (kJ/mol)
1,C1-S2-C5-C6 -176°; C8-C9-C10-O11 -177°,0.00
2,C1-S2-C5-C6 84°; C8-C9-C10-O11 -164°,11.67
3,C1-S2-C5-C6 -57°; C8-C9-C10-O11 3°,14.56
4,C1-S2-C5-C6 75°; C8-C9-C10-O11 -3°,15.73
5,C1-S2-C5-C6 -51°; C8-C9-C10-O11 -161°,18.45